**Enthalpies of homolysis, computed (gas phase, 298.15 K, ±2 kJ/mol)**

**SC1CCCC(Cl)C1**

bond: radicals formed | enthalpy of homolysis (kJ/mol)
C-S: [SH] (sulfanyl radical) + ClC1C[CH]CCC1 | 311.1
C-Cl: SC1C[CH]CCC1 + [Cl] (chlorine atom) | 357.9
S-H: [S]C1CCCC(Cl)C1 + [H] (hydrogen atom) | 366.9
C-H: S[C]1CCCC(Cl)C1 + [H] (hydrogen atom) | 389.4
C-H: SC1[CH]CCC(Cl)C1 + [H] (hydrogen atom) | 413.6
C-H: SC1C[CH]CC(Cl)C1 + [H] (hydrogen atom) | 414.3
C-H: SC1CC[CH]C(Cl)C1 + [H] (hydrogen atom) | 410.9
C-H: SC1CCC[C](Cl)C1 + [H] (hydrogen atom) | 403.8
C-H: SC1[CH]C(Cl)CCC1 + [H] (hydrogen atom) | 410.5

**[N-]=[N+]=CC1CCCCC1**

C-C: [CH]=[N+]=[N-] + [CH]1CCCCC1 | 357.7
C-H: [N-]=[N+]=[C]C1CCCCC1 + [H] (hydrogen atom) | 397.4
C-H: [N-]=[N+]=C[C]1CCCCC1 + [H] (hydrogen atom) | 300.2
C-H: [N-]=[N+]=CC1[CH]CCCC1 + [H] (hydrogen atom) | 415.9
C-H: [N-]=[N+]=CC1C[CH]CCC1 + [H] (hydrogen atom) | 413.9
C-H: [N-]=[N+]=CC1CC[CH]CC1 + [H] (hydrogen atom) | 414.4

**CC1CCC(S)CC1F**

C-C: [CH3] (methyl radical) + FC1[CH]CCC(S)C1 | 377.0
C-S: CC1CC[CH]CC1F + [SH] (sulfanyl radical) | 310.9
C-F: CC1[CH]CC(S)CC1 + [F] (fluorine atom) | 480.4
C-H: [CH2]C1CCC(S)CC1F + [H] (hydrogen atom) | 427.8
C-H: C[C]1CCC(S)CC1F + [H] (hydrogen atom) | 408.3
C-H: CC1[CH]CC(S)CC1F + [H] (hydrogen atom) | 415.0
C-H: CC1C[CH]C(S)CC1F + [H] (hydrogen atom) | 416.9
C-H: CC1CC[C](S)CC1F + [H] (hydrogen atom) | 389.2
S-H: CC1CCC([S])CC1F + [H] (hydrogen atom) | 366.7
C-H: CC1CCC(S)[CH]C1F + [H] (hydrogen atom) | 420.7
C-H: CC1CCC(S)C[C]1F + [H] (hydrogen atom) | 412.8

**C#CC1CCCC1C**

C-C: [C]#C + CC1[CH]CCC1 | 513.8
C-C: C#CC1[CH]CCC1 + [CH3] (methyl radical) | 370.0
C-H: [C]#CC1CCCC1C + [H] (hydrogen atom) | 556.5
C-H: C#C[C]1CCCC1C + [H] (hydrogen atom) | 356.2
C-H: C#CC1[CH]CCC1C + [H] (hydrogen atom) | 407.8
C-H: C#CC1C[CH]CC1C + [H] (hydrogen atom) | 403.2
C-H: C#CC1CC[CH]C1C + [H] (hydrogen atom) | 405.1
C-H: C#CC1CCC[C]1C + [H] (hydrogen atom) | 401.1
C-H: C#CC1CCCC1[CH2] + [H] (hydrogen atom) | 426.0

**C#CC1CCCC1C#C**

C-C: [C]#C + C#CC1[CH]CCC1 | 511.0
C-H: [C]#CC1CCCC1C#C + [H] (hydrogen atom) | 557.5
C-H: C#C[C]1CCCC1C#C + [H] (hydrogen atom) | 358.3
C-H: C#CC1[CH]CCC1C#C + [H] (hydrogen atom) | 410.5
C-H: C#CC1C[CH]CC1C#C + [H] (hydrogen atom) | 403.0

**C#CC1CCCC1CN**

C-C: [C]#C + NCC1[CH]CCC1 | 513.4
C-C: C#CC1[CH]CCC1 + [CH2]N | 338.3
C-N: C#CC1CCCC1[CH2] + [NH2] (amino radical) | 359.0
C-H: [C]#CC1CCCC1CN + [H] (hydrogen atom) | 554.8
C-H: C#C[C]1CCCC1CN + [H] (hydrogen atom) | 352.8
C-H: C#CC1[CH]CCC1CN + [H] (hydrogen atom) | 409.2
C-H: C#CC1C[CH]CC1CN + [H] (hydrogen atom) | 404.4
C-H: C#CC1CC[CH]C1CN + [H] (hydrogen atom) | 402.9
C-H: C#CC1CCC[C]1CN + [H] (hydrogen atom) | 402.9
C-H: C#CC1CCCC1[CH]N + [H] (hydrogen atom) | 387.3
N-H: C#CC1CCCC1C[NH] + [H] (hydrogen atom) | 414.4